## Reaction enthalpies from bond strengths (computed, gas phase, 298.15 K, bond dissociation enthalpies in kJ/mol, ±3 kJ/mol)

CC(=O)OC=CC(=O)OCc1cccs1 + C -> CC(=O)OCc1cccs1 + C=COC(C)=O
Broken: C-C in CC(=O)OC=CC(=O)OCc1cccs1 452.6, C-H in C 438.0
Formed: C-C in CC(=O)OCc1cccs1 394.2, C-H in C=COC(C)=O 477.4
ΔH = 890.6 - 871.6 = 19.0 kJ/mol

CC(=O)OCOC(=O)C=CC1CC1 + Cl -> ClC1CC1 + C=CC(=O)OCOC(C)=O
Broken: C-C in CC(=O)OCOC(=O)C=CC1CC1 472.4, Cl-H in Cl 431.1
Formed: C-Cl in ClC1CC1 383.8, C-H in C=CC(=O)OCOC(C)=O 468.3
ΔH = 903.5 - 852.1 = 51.4 kJ/mol

CC(C)(C)C=CC(=O)OCCC(=O)O + C -> CC(C)(C)C + C=CC(=O)OCCC(=O)O
Broken: C-C in CC(C)(C)C=CC(=O)OCCC(=O)O 423.1, C-H in C 438.0
Formed: C-C in CC(C)(C)C 366.4, C-H in C=CC(=O)OCCC(=O)O 472.0
ΔH = 861.1 - 838.4 = 22.7 kJ/mol

CC(C)(C)COC(=O)C=Cc1ccc(N)cc1 + [H][H] -> C=CC(=O)OCC(C)(C)C + Nc1ccccc1
Broken: C-C in CC(C)(C)COC(=O)C=Cc1ccc(N)cc1 505.4, H-H in [H][H] 435.4
Formed: C-H in C=CC(=O)OCC(C)(C)C 469.4, C-H in Nc1ccccc1 475.5
ΔH = 940.8 - 944.9 = -4.1 kJ/mol